# Computed bond dissociation enthalpies (gas phase, 298.15 K, ±2 kJ/mol)

## N#Cc1csc(CO)n1

| bond | radicals formed | bond dissociation enthalpy (kJ/mol) |
| --- | --- | --- |
| C-H | N#Cc1csc([CH]O)n1 + hydrogen atom, [H] | 330 |
| C-O | [CH2]c1nc(C#N)cs1 + hydroxyl radical, [OH] | 338 |
| C-C | N#Cc1cs[c]n1 + [CH2]O | 423 |
| O-H | N#Cc1csc(C[O])n1 + hydrogen atom, [H] | 442 |
| C-H | N#Cc1[c]sc(CO)n1 + hydrogen atom, [H] | 502 |
| C-C | [C]#N + OCc1n[c]cs1 | 556 |

## N#Cc1csc(N)n1

| bond | radicals formed | bond dissociation enthalpy (kJ/mol) |
| --- | --- | --- |
| N-H | N#Cc1csc([NH])n1 + hydrogen atom, [H] | 379 |
| C-N | N#Cc1cs[c]n1 + amino radical, [NH2] | 451 |
| C-H | N#Cc1[c]sc(N)n1 + hydrogen atom, [H] | 502 |
| C-C | [C]#N + Nc1n[c]cs1 | 559 |

## N#Cc1csc([N+](=O)[O-])n1

| bond | radicals formed | bond dissociation enthalpy (kJ/mol) |
| --- | --- | --- |
| C-N | N#Cc1cs[c]n1 + O=[N+][O-] | 267 |
| C-H | N#Cc1[c]sc([N+](=O)[O-])n1 + hydrogen atom, [H] | 502 |
| C-C | [C]#N + O=[N+]([O-])c1n[c]cs1 | 549 |

## N#Cc1cscn1

| bond | radicals formed | bond dissociation enthalpy (kJ/mol) |
| --- | --- | --- |
| C-H | N#Cc1cs[c]n1 + hydrogen atom, [H] | 471 |
| C-H | N#Cc1[c]scn1 + hydrogen atom, [H] | 503 |
| C-C | [C]#N + [c]1cscn1 | 556 |

## N#Cc1nc(C(F)(F)F)cs1

| bond | radicals formed | bond dissociation enthalpy (kJ/mol) |
| --- | --- | --- |
| C-C | N#Cc1n[c]cs1 + F[C](F)F | 459 |
| C-F | N#Cc1nc([C](F)F)cs1 + fluorine atom, [F] | 503 |
| C-H | N#Cc1nc(C(F)(F)F)[c]s1 + hydrogen atom, [H] | 504 |
| C-C | [C]#N + FC(F)(F)c1cs[c]n1 | 531 |

## N#Cc1nc(C(N)=O)cs1

| bond | radicals formed | bond dissociation enthalpy (kJ/mol) |
| --- | --- | --- |
| C-N | N#Cc1nc([C]=O)cs1 + amino radical, [NH2] | 439 |
| C-C | N#Cc1n[c]cs1 + N[C]=O | 445 |
| N-H | N#Cc1nc(C([NH])=O)cs1 + hydrogen atom, [H] | 490 |
| C-H | N#Cc1nc(C(N)=O)[c]s1 + hydrogen atom, [H] | 506 |
| C-C | [C]#N + NC(=O)c1cs[c]n1 | 534 |

## N#Cc1nc(C=O)cs1

| bond | radicals formed | bond dissociation enthalpy (kJ/mol) |
| --- | --- | --- |
| C-H | N#Cc1nc([C]=O)cs1 + hydrogen atom, [H] | 389 |
| C-C | N#Cc1n[c]cs1 + formyl radical, [CH]=O | 418 |
| C-H | N#Cc1nc(C=O)[c]s1 + hydrogen atom, [H] | 504 |
| C-C | [C]#N + O=Cc1cs[c]n1 | 532 |

## N#Cc1nc(CO)cs1

| bond | radicals formed | bond dissociation enthalpy (kJ/mol) |
| --- | --- | --- |
| C-H | N#Cc1nc([CH]O)cs1 + hydrogen atom, [H] | 345 |
| C-O | [CH2]c1csc(C#N)n1 + hydroxyl radical, [OH] | 348 |
| C-C | N#Cc1n[c]cs1 + [CH2]O | 434 |
| O-H | N#Cc1nc(C[O])cs1 + hydrogen atom, [H] | 442 |
| C-H | N#Cc1nc(CO)[c]s1 + hydrogen atom, [H] | 499 |
| C-C | [C]#N + OCc1cs[c]n1 | 535 |